Computed conformers of CN(C)C/C=C\c1ccc(Cl)cc1 (isolated molecules, atoms numbered as in the SMILES, hydrogens last, from a machine-learned potential, ±0.1 kcal/mol):

conformer	shape	relative energy (kcal/mol)
1	C1-N2-C4-C5 177°; N2-C4-C5-C6 -91°; C5-C6-C7-C8 34°	0.00
2	C1-N2-C4-C5 -69°; N2-C4-C5-C6 142°; C5-C6-C7-C8 37°	0.46
3	C1-N2-C4-C5 62°; N2-C4-C5-C6 106°; C5-C6-C7-C8 -131°	2.46
4	C1-N2-C4-C5 174°; N2-C4-C5-C6 -37°; C5-C6-C7-C8 -34°	2.85